**Isomers, calculated (isolated molecules, 298.15 K, from a machine-learned potential, ±2 kJ/mol)**

C6H5F3N2

| isomer | enthalpy above the lowest of these (kJ/mol) |
| --- | --- |
| Nc1cc(C(F)(F)F)ccn1 | 0.0 |
| Nc1ccnc(C(F)(F)F)c1 | 12.6 |
| Cc1ncc(C(F)(F)F)cn1 | 30.3 |
| Cc1cnc(C(F)(F)F)nc1 | 45.6 |
| Cc1cnc(C(F)(F)F)cn1 | 51.1 |
| C=C(c1cn[nH]c1)C(F)(F)F | 121.9 |
| Cc1ccc(C(F)(F)F)nn1 | 127.9 |
| FC(F)(F)[C@@H]1Cc2nc[nH]c21 | 196.0 |

C9H13PS

| isomer | enthalpy above the lowest of these (kJ/mol) |
| --- | --- |
| CSc1cccc(P(C)C)c1 | 0.0 |
| CP(C)CSc1ccccc1 | 3.9 |
| c1csc(C[P@@H]C2CCC2)c1 | 118.4 |

C4H7BrO3S

| isomer | enthalpy above the lowest of these (kJ/mol) |
| --- | --- |
| CS(=O)(=O)CC(=O)CBr | 0.0 |
| C[S@@](=O)CC(=O)OCBr | 26.7 |
| CS(=O)(=O)C/C(O)=C/Br | 32.7 |
| CS(=O)(=O)O/C=C\CBr | 37.8 |
| CS(=O)(=O)/C=C/[C@@H](O)Br | 56.9 |
| CS(=O)(=O)CO/C=C\Br | 108.5 |

C11H10N2O

| isomer | enthalpy above the lowest of these (kJ/mol) |
| --- | --- |
| CC(=O)Nc1cccc2ccncc12 | 0.0 |
| O=C(Nc1ccccc1)c1cc[nH]c1 | 29.0 |
| CC(=O)c1cc(N)cc2cnccc12 | 34.3 |
| c1cc2c3c(ccc2cn1)CNCO3 | 71.8 |
| C#C[C@@]1(C(N)=O)CCc2cccnc21 | 155.8 |